Enthalpies of isomers, calculated (gas phase, 298.15 K)

C5H11NO2 (±0.8 kJ/mol)

isomer,enthalpy above the lowest of these (kJ/mol)
COCC/N=C\CO,18
COCC/N=C/CO,0

C7H11N (±0.8 kJ/mol)

isomer,enthalpy above the lowest of these (kJ/mol)
CC(C)C/C=C\C#N,0
CC(C)C/C=C/C#N,2

C11H19N5O3 (±1.2 kJ/mol)

isomer,enthalpy above the lowest of these (kJ/mol)
CO[C@@H](C=O)N(c1nnon1)[C@]1(C)CNC[C@@H](C)C1,0
CO[C@@H](C=O)N(c1nnon1)[C@]1(C)CNC[C@H](C)C1,11
CO[C@@H](C=O)N(c1nnon1)[C@@]1(C)CNC[C@H](C)C1,19
CO[C@@H](C=O)N(c1nnon1)[C@@]1(C)CNC[C@@H](C)C1,9

C9H15NOS (±0.9 kJ/mol)

isomer,enthalpy above the lowest of these (kJ/mol)
CS[C@@H]1CCC=C[C@@H]1NC(C)=O,0
CS[C@@H]1CCC=C[C@H]1NC(C)=O,0

C9H17N3OSi (±3 kJ/mol)

isomer,enthalpy above the lowest of these (kJ/mol)
COC[Si](C)(C)c1ccnnc1CN,171
C=C[C@@H](C)Oc1ncn([Si](C)(C)C)n1,0
C[Si](C)(C)[C@@H](N)COc1cccnn1,111

C4H6FNO2S (±0.8 kJ/mol)

isomer,enthalpy above the lowest of these (kJ/mol)
C[S@@](=O)CC(=O)/N=C/F,0
C[S@@](=O)CC(=O)/N=C\F,10

C15H19N3O2S (±4 kJ/mol)

isomer,enthalpy above the lowest of these (kJ/mol)
C[C@H]1CC[C@H](S(=O)(=O)Nc2cc3ccccc3nn2)CC1,0
OC[C@@H]1CCC[C@H]1[C@@H](Nc1cccnc1)Oc1cnsc1,40
CC(C)c1ccc(S(C)(=O)=O)cc1NCc1ccnnc1,95
C#C[C@@]12CCNCC[C@H]1[C@H](C(=O)Oc1nccs1)NCC2,169
C=Cc1c(NS(=O)(=O)c2cnc[nH]2)ccc(C)c1CCC,35
NNc1ccc2c(N)cc([C@@H](O)[C@H]3CCSCO3)cc2c1,32
CO[C@@H]1C[C@@H]2S[C@@H](O)CC[C@@]2(Cc2ncc(C#N)cn2)C1,22
N#C[C@@]1(CN)CCNCC[C@@H]1C(=O)Cc1ccsc1C=O,50

C11H11ClO2 (±1 kJ/mol)

isomer,enthalpy above the lowest of these (kJ/mol)
O=C(O)C[C@@H]1C[C@H]1c1ccc(Cl)cc1,0
O=C(O)C[C@@H]1C[C@@H]1c1ccc(Cl)cc1,0